**Effects of one substituent, calculated (isolated molecules, 298.15 K, ±2 kJ/mol)**

Bond dissociation enthalpy:

substituent: molecule, product, bond dissociation enthalpy (kJ/mol)
carbamoyl: NC(=O)C1CCNCC1, NC(=O)C1C[CH]NCC1 + [H], 383
formyl: O=CC1CCNCC1, O=CC1C[CH]NCC1 + [H], 384
acetoxy: CC(=O)OC1CCNCC1, CC(=O)OC1C[CH]NCC1 + [H], 385
vinyl: C=CC1CCNCC1, C=CC1C[CH]NCC1 + [H], 384
cyclopropyl: C1CC(C2CC2)CCN1, [CH]1CC(C2CC2)CCN1 + [H], 384
methyl: CC1CCNCC1, CC1C[CH]NCC1 + [H], 384
cyano: N#CC1CCNCC1, N#CC1C[CH]NCC1 + [H], 385
acetyl: CC(=O)C1CCNCC1, CC(=O)C1C[CH]NCC1 + [H], 383
trifluoromethyl: FC(F)(F)C1CCNCC1, FC(F)(F)C1C[CH]NCC1 + [H], 385
aminomethyl: NCC1CCNCC1, NCC1C[CH]NCC1 + [H], 384
methoxycarbonyl: COC(=O)C1CCNCC1, COC(=O)C1C[CH]NCC1 + [H], 384
methylthio: CSC1CCNCC1, CSC1C[CH]NCC1 + [H], 382
tert-butyl: CC(C)(C)C1CCNCC1, CC(C)(C)C1C[CH]NCC1 + [H], 382
nitro: O=[N+]([O-])C1CCNCC1, O=[N+]([O-])C1C[CH]NCC1 + [H], 385
hydroxy: OC1CCNCC1, OC1C[CH]NCC1 + [H], 382
acetamido: CC(=O)NC1CCNCC1, CC(=O)NC1C[CH]NCC1 + [H], 386
mercapto: SC1CCNCC1, SC1C[CH]NCC1 + [H], 384
benzyl: c1ccc(CC2CCNCC2)cc1, [CH]1CC(Cc2ccccc2)CCN1 + [H], 384
isopropyl: CC(C)C1CCNCC1, CC(C)C1C[CH]NCC1 + [H], 384
ethyl: CCC1CCNCC1, CCC1C[CH]NCC1 + [H], 384
carboxy: O=C(O)C1CCNCC1, O=C(O)C1C[CH]NCC1 + [H], 384
methoxy: COC1CCNCC1, COC1C[CH]NCC1 + [H], 383
dimethylamino: CN(C)C1CCNCC1, CN(C)C1C[CH]NCC1 + [H], 385
ethynyl: C#CC1CCNCC1, C#CC1C[CH]NCC1 + [H], 383
fluoro: FC1CCNCC1, FC1C[CH]NCC1 + [H], 385
methylsulfonyl: CS(=O)(=O)C1CCNCC1, CS(=O)(=O)C1C[CH]NCC1 + [H], 385
bromo: BrC1CCNCC1, BrC1C[CH]NCC1 + [H], 383
hydroxymethyl: OCC1CCNCC1, OCC1C[CH]NCC1 + [H], 384
phenyl: c1ccc(C2CCNCC2)cc1, [CH]1CC(c2ccccc2)CCN1 + [H], 385
amino: NC1CCNCC1, NC1C[CH]NCC1 + [H], 382
H: C1CCNCC1, [CH]1CCCCN1 + [H], 384
chloro: ClC1CCNCC1, ClC1C[CH]NCC1 + [H], 384

carboxy: CC(N)CCC(=O)O, C[CH]N + [CH2]CC(=O)O, 347
amino: CC(N)CCN, C[CH]N + [CH2]CN, 347
methoxy: COCCC(C)N, [CH2]COC + C[CH]N, 349
acetyl: CC(=O)CCC(C)N, [CH2]CC(C)=O + C[CH]N, 351
dimethylamino: CC(N)CCN(C)C, C[CH]N + [CH2]CN(C)C, 347
formyl: CC(N)CCC=O, C[CH]N + [CH2]CC=O, 346
hydroxy: CC(N)CCO, C[CH]N + [CH2]CO, 358
fluoro: CC(N)CCF, C[CH]N + [CH2]CF, 350
chloro: CC(N)CCCl, C[CH]N + [CH2]CCl, 347
vinyl: C=CCCC(C)N, [CH2]CC=C + C[CH]N, 347
ethyl: CCCCC(C)N, [CH2]CCC + C[CH]N, 343
isopropyl: CC(C)CCC(C)N, [CH2]CC(C)C + C[CH]N, 344
methoxycarbonyl: COC(=O)CCC(C)N, [CH2]CC(=O)OC + C[CH]N, 350
cyano: CC(N)CCC#N, C[CH]N + [CH2]CC#N, 355
methylthio: CSCCC(C)N, [CH2]CSC + C[CH]N, 343
methyl: CCCC(C)N, [CH2]CC + C[CH]N, 344
methylsulfonyl: CC(N)CCS(C)(=O)=O, C[CH]N + [CH2]CS(C)(=O)=O, 349
ethynyl: C#CCCC(C)N, C#CC[CH2] + C[CH]N, 351
carbamoyl: CC(N)CCC(N)=O, C[CH]N + [CH2]CC(N)=O, 351
cyclopropyl: CC(N)CCC1CC1, C[CH]N + [CH2]CC1CC1, 344
aminomethyl: CC(N)CCCN, C[CH]N + [CH2]CCN, 344
acetoxy: CC(=O)OCCC(C)N, [CH2]COC(C)=O + C[CH]N, 356
phenyl: CC(N)CCc1ccccc1, C[CH]N + [CH2]Cc1ccccc1, 349
mercapto: CC(N)CCS, C[CH]N + [CH2]CS, 344
tert-butyl: CC(N)CCC(C)(C)C, C[CH]N + [CH2]CC(C)(C)C, 342
bromo: CC(N)CCBr, C[CH]N + [CH2]CBr, 340
hydroxymethyl: CC(N)CCCO, C[CH]N + [CH2]CCO, 352
trifluoromethyl: CC(N)CCC(F)(F)F, C[CH]N + [CH2]CC(F)(F)F, 351
H: CCC(C)N, [CH2]C + C[CH]N, 343
nitro: CC(N)CC[N+](=O)[O-], C[CH]N + [CH2]C[N+](=O)[O-], 357
acetamido: CC(=O)NCCC(C)N, [CH2]CNC(C)=O + C[CH]N, 358
benzyl: CC(N)CCCc1ccccc1, C[CH]N + [CH2]CCc1ccccc1, 345

Imine formation with methylamine with CN:

substituent: molecule, product, reaction enthalpy (kJ/mol)
dimethoxyphosphoryl: COP(=O)(CC(=O)CC1CC1)OC, CN=C(CC1CC1)CP(=O)(OC)OC + O, -4
methyl: CCC(=O)CC1CC1, CCC(CC1CC1)=NC + O, 3
fluoro: O=C(CF)CC1CC1, CN=C(CF)CC1CC1 + O, -4
carboxy: O=C(O)CC(=O)CC1CC1, CN=C(CC(=O)O)CC1CC1 + O, -12
dimethylamino: CN(C)CC(=O)CC1CC1, CN=C(CC1CC1)CN(C)C + O, -3
mercapto: O=C(CS)CC1CC1, CN=C(CS)CC1CC1 + O, -1
aminomethyl: NCCC(=O)CC1CC1, CN=C(CCN)CC1CC1 + O, 9
benzyl: O=C(CCc1ccccc1)CC1CC1, CN=C(CCc1ccccc1)CC1CC1 + O, 5
methoxy: COCC(=O)CC1CC1, CN=C(COC)CC1CC1 + O, -5
phenyl: O=C(Cc1ccccc1)CC1CC1, CN=C(Cc1ccccc1)CC1CC1 + O, 1
acetamido: CC(=O)NCC(=O)CC1CC1, CN=C(CNC(C)=O)CC1CC1 + O, -1
bromo: O=C(CBr)CC1CC1, CN=C(CBr)CC1CC1 + O, -8
hydroxy: O=C(CO)CC1CC1, CN=C(CO)CC1CC1 + O, -6
methylsulfonyl: CS(=O)(=O)CC(=O)CC1CC1, CN=C(CC1CC1)CS(C)(=O)=O + O, -6
trifluoromethyl: O=C(CC1CC1)CC(F)(F)F, CN=C(CC1CC1)CC(F)(F)F + O, -7
methoxycarbonyl: COC(=O)CC(=O)CC1CC1, CN=C(CC(=O)OC)CC1CC1 + O, -4
propynyl: CC#CCC(=O)CC1CC1, CC#CCC(CC1CC1)=NC + O, 1
acetoxy: CC(=O)OCC(=O)CC1CC1, CN=C(COC(C)=O)CC1CC1 + O, 2
vinyl: C=CCC(=O)CC1CC1, C=CCC(CC1CC1)=NC + O, 0
H: CC(=O)CC1CC1, CN=C(C)CC1CC1 + O, 0
cyclopropyl: O=C(CC1CC1)CC1CC1, CN=C(CC1CC1)CC1CC1 + O, 2
amino: NCC(=O)CC1CC1, CN=C(CN)CC1CC1 + O, 0
hydroperoxy: O=C(COO)CC1CC1, CN=C(COO)CC1CC1 + O, -8
methylthio: CSCC(=O)CC1CC1, CN=C(CSC)CC1CC1 + O, -1
ethyl: CCCC(=O)CC1CC1, CCCC(CC1CC1)=NC + O, 4
isopropyl: CC(C)CC(=O)CC1CC1, CN=C(CC(C)C)CC1CC1 + O, 3
carbamoyl: NC(=O)CC(=O)CC1CC1, CN=C(CC(N)=O)CC1CC1 + O, -2
ethynyl: C#CCC(=O)CC1CC1, C#CCC(CC1CC1)=NC + O, -3
nitro: O=C(CC1CC1)C[N+](=O)[O-], CN=C(CC1CC1)C[N+](=O)[O-] + O, -11
4-methoxyphenyl: COc1ccc(CC(=O)CC2CC2)cc1, CN=C(Cc1ccc(OC)cc1)CC1CC1 + O, 1
chloro: O=C(CCl)CC1CC1, CN=C(CCl)CC1CC1 + O, -8
azido: [N-]=[N+]=NCC(=O)CC1CC1, CN=C(CN=[N+]=[N-])CC1CC1 + O, -5
cyano: N#CCC(=O)CC1CC1, CN=C(CC#N)CC1CC1 + O, -7
tert-butyl: CC(C)(C)CC(=O)CC1CC1, CN=C(CC1CC1)CC(C)(C)C + O, 5
hydroxymethyl: O=C(CCO)CC1CC1, CN=C(CCO)CC1CC1 + O, -3